Vibrations, computed (gas phase, harmonic):

CP(C)[C@H]1CCC[C@H](C(F)(F)F)CC1, C10H18F3P

Harmonic vibrations (cm^-1): 39, 52, 68, 89, 140, 173, 188, 194, 213, 238, 242, 265, 271, 292, 307, 340, 388, 422, 437, 467, 546, 562, 575, 659, 697, 705, 726, 782, 827, 832, 850, 866, 884, 896, 914, 962, 964, 990, 1020, 1049, 1069, 1078, 1126, 1140, 1157, 1172, 1212, 1224, 1244, 1262, 1285, 1295, 1315, 1328, 1331, 1345, 1355, 1363, 1379, 1392, 1394, 1402, 1432, 1466, 1470, 1476, 1484, 1494, 1496, 1499, 1506, 1516, 2996, 3008, 3021, 3024, 3027, 3031, 3035, 3040, 3049, 3067, 3079, 3082, 3094, 3098, 3109, 3112, 3130, 3130
Zero-point energy: 170.1 kcal/mol
Entropy at 298.15 K (vibrations below 60 cm^-1 counted as 60): 514.7 J/(mol K)
Rotational constants (GHz): 1.432, 0.268, 0.247

CP(C)[C@H]1CCC[C@@H](C(F)(F)F)CC1, C10H18F3P

Harmonic vibrations (cm^-1): 39, 54, 77, 95, 131, 156, 191, 193, 214, 221, 242, 269, 279, 301, 318, 353, 395, 410, 443, 484, 491, 563, 575, 685, 698, 718, 725, 813, 822, 826, 856, 868, 884, 905, 917, 945, 964, 964, 1035, 1049, 1070, 1084, 1129, 1134, 1156, 1179, 1211, 1223, 1241, 1267, 1290, 1302, 1315, 1322, 1331, 1334, 1351, 1376, 1382, 1390, 1395, 1406, 1434, 1466, 1469, 1476, 1482, 1491, 1494, 1495, 1501, 1518, 2985, 3016, 3020, 3020, 3023, 3029, 3036, 3045, 3055, 3068, 3069, 3072, 3094, 3102, 3109, 3110, 3128, 3130
Zero-point energy: 170.1 kcal/mol
Entropy at 298.15 K (vibrations below 60 cm^-1 counted as 60): 514.1 J/(mol K)
Rotational constants (GHz): 1.248, 0.282, 0.256

CP(C)[C@H]1CCC[C@H]([C@H](O)[C@@H]2C[C@@H]3CCCCN[C@H]3CN2)C1, C18H35N2OP

Harmonic vibrations (cm^-1): 24, 28, 34, 49, 62, 96, 106, 124, 144, 160, 165, 192, 201, 215, 221, 244, 245, 265, 292, 293, 303, 311, 322, 325, 347, 354, 378, 401, 429, 444, 458, 469, 482, 516, 534, 546, 593, 614, 682, 724, 726, 743, 753, 783, 809, 811, 819, 829, 835, 847, 861, 884, 893, 895, 898, 920, 927, 937, 960, 962, 977, 986, 1010, 1014, 1030, 1048, 1052, 1072, 1080, 1095, 1101, 1107, 1119, 1127, 1135, 1142, 1150, 1158, 1167, 1182, 1188, 1200, 1225, 1238, 1246, 1250, 1270, 1282, 1291, 1298, 1303, 1306, 1315, 1318, 1323, 1330, 1334, 1349, 1352, 1362, 1369, 1370, 1374, 1376, 1380, 1382, 1386, 1391, 1392, 1396, 1400, 1403, 1414, 1440, 1464, 1474, 1476, 1477, 1482, 1483, 1486, 1487, 1490, 1493, 1497, 1498, 1500, 1502, 1504, 1514, 2975, 2988, 2990, 3005, 3005, 3008, 3008, 3010, 3016, 3018, 3021, 3024, 3024, 3027, 3028, 3030, 3033, 3044, 3055, 3061, 3062, 3068, 3068, 3072, 3077, 3094, 3100, 3100, 3117, 3118, 3120, 3122, 3502, 3516, 3847
Zero-point energy: 326.9 kcal/mol
Entropy at 298.15 K (vibrations below 60 cm^-1 counted as 60): 658.8 J/(mol K)
Rotational constants (GHz): 0.703, 0.095, 0.092

CP(C)[C@H]1CCC[C@H]([C@@H](O)[C@H]2C[C@@H]3CCCCN[C@@H]3CN2)C1, C18H35N2OP

Harmonic vibrations (cm^-1): 20, 30, 37, 66, 70, 73, 119, 138, 150, 165, 175, 189, 198, 219, 222, 236, 244, 260, 287, 302, 309, 313, 337, 342, 347, 372, 392, 429, 443, 455, 474, 490, 517, 544, 567, 592, 606, 614, 682, 722, 724, 740, 750, 803, 814, 818, 835, 840, 847, 853, 859, 861, 887, 897, 911, 923, 930, 946, 954, 961, 974, 982, 996, 1022, 1029, 1045, 1055, 1064, 1072, 1094, 1103, 1104, 1116, 1128, 1138, 1147, 1160, 1172, 1175, 1192, 1197, 1208, 1229, 1242, 1252, 1259, 1265, 1288, 1296, 1300, 1302, 1307, 1314, 1316, 1321, 1325, 1331, 1340, 1342, 1347, 1363, 1368, 1378, 1380, 1383, 1388, 1389, 1389, 1398, 1409, 1416, 1422, 1428, 1451, 1464, 1472, 1478, 1482, 1483, 1486, 1488, 1490, 1493, 1496, 1497, 1500, 1501, 1509, 1515, 1521, 2934, 2963, 2971, 2978, 2988, 3002, 3008, 3017, 3021, 3023, 3026, 3028, 3031, 3032, 3036, 3038, 3049, 3061, 3063, 3066, 3069, 3071, 3072, 3079, 3090, 3091, 3097, 3107, 3107, 3116, 3118, 3122, 3513, 3537, 3738
Zero-point energy: 327.6 kcal/mol
Entropy at 298.15 K (vibrations below 60 cm^-1 counted as 60): 652.2 J/(mol K)
Rotational constants (GHz): 0.413, 0.143, 0.119

CP(C)[C@H]1CCC[C@@H]([C@H](O)[C@H]2C[C@H]3CCCCN[C@@H]3CN2)C1, C18H35N2OP

Harmonic vibrations (cm^-1): 27, 32, 40, 52, 84, 100, 114, 121, 130, 164, 188, 191, 203, 207, 230, 238, 252, 254, 268, 285, 308, 318, 326, 329, 340, 369, 376, 418, 423, 447, 481, 484, 502, 515, 537, 576, 581, 646, 688, 703, 725, 744, 764, 791, 795, 814, 824, 830, 849, 861, 870, 875, 878, 886, 911, 918, 942, 954, 959, 964, 971, 988, 998, 1016, 1056, 1066, 1074, 1081, 1086, 1099, 1105, 1117, 1118, 1124, 1127, 1140, 1143, 1158, 1170, 1178, 1203, 1207, 1226, 1242, 1250, 1266, 1273, 1285, 1289, 1297, 1307, 1313, 1321, 1323, 1328, 1331, 1337, 1344, 1345, 1352, 1365, 1374, 1381, 1383, 1386, 1387, 1389, 1393, 1396, 1400, 1407, 1417, 1425, 1457, 1465, 1471, 1475, 1478, 1480, 1485, 1488, 1488, 1491, 1494, 1495, 1497, 1502, 1504, 1511, 1514, 2970, 2984, 2990, 2995, 2996, 3006, 3008, 3009, 3012, 3013, 3016, 3018, 3019, 3020, 3021, 3028, 3030, 3035, 3054, 3058, 3060, 3065, 3068, 3071, 3074, 3078, 3080, 3106, 3107, 3108, 3127, 3130, 3514, 3558, 3681
Zero-point energy: 327.2 kcal/mol
Entropy at 298.15 K (vibrations below 60 cm^-1 counted as 60): 654.7 J/(mol K)
Rotational constants (GHz): 0.631, 0.093, 0.091

CP(C)[C@H]1CCC[C@H](CCO)CC1, C11H23OP

Harmonic vibrations (cm^-1): 37, 46, 68, 91, 121, 166, 190, 206, 208, 224, 237, 256, 264, 269, 290, 308, 338, 361, 398, 447, 502, 543, 550, 664, 698, 726, 748, 818, 826, 841, 854, 872, 889, 897, 913, 949, 964, 987, 1011, 1022, 1052, 1062, 1083, 1103, 1116, 1132, 1145, 1172, 1190, 1221, 1243, 1252, 1270, 1283, 1314, 1319, 1328, 1330, 1351, 1357, 1366, 1380, 1389, 1391, 1399, 1406, 1411, 1427, 1466, 1470, 1475, 1476, 1484, 1487, 1491, 1495, 1505, 1510, 1524, 2981, 2992, 2999, 3004, 3012, 3017, 3020, 3022, 3024, 3026, 3028, 3052, 3057, 3064, 3070, 3072, 3075, 3104, 3107, 3110, 3128, 3130, 3841
Zero-point energy: 205.3 kcal/mol
Entropy at 298.15 K (vibrations below 60 cm^-1 counted as 60): 519.9 J/(mol K)
Rotational constants (GHz): 1.623, 0.290, 0.274